Enthalpies of homolysis, calculated (isolated molecules, 298.15 K, ±0.02 eV):

CN(C)c1[nH]nnc1N:

bond: radicals formed | enthalpy of homolysis (eV)
C-N: CN(C)c1[c]nn[nH]1 + amino radical ([NH2]) | 4.723
C-N: C[N]C + Nc1[c][nH]nn1 | 4.421
C-H: [CH2]N(C)c1[nH]nnc1N + hydrogen atom ([H]) | 3.964
N-H: CN(C)c1[nH]nnc1[NH] + hydrogen atom ([H]) | 3.600
N-H: CN(C)C1=C(N)N=N[N]1 + hydrogen atom ([H]) | 3.453
C-N: methyl radical ([CH3]) + C[N]c1[nH]nnc1N | 2.535

C=CC(N=C=O)c1ccncc1:

C-H: C=CC(N=C=O)c1[c]cncc1 + hydrogen atom ([H]) | 4.921
C-H: [CH]=CC(N=C=O)c1ccncc1 + hydrogen atom ([H]) | 4.864
C-H: C=[C]C(N=C=O)c1ccncc1 + hydrogen atom ([H]) | 4.766
C-H: C=CC(N=C=O)c1c[c]ncc1 + hydrogen atom ([H]) | 4.657
C-C: vinyl radical ([CH]=C) + O=C=N[CH]c1ccncc1 | 3.585
C-C: C=C[CH]N=C=O + [c]1ccncc1 | 3.549
C-H: C=C[C](N=C=O)c1ccncc1 + hydrogen atom ([H]) | 3.181
C-N: C=C[CH]c1ccncc1 + [N]=C=O | 2.984

OC(Cc1ccncc1)c1ccco1:

C-H: OC(Cc1ccncc1)c1[c]cco1 + hydrogen atom ([H]) | 5.226
C-H: OC(Cc1ccncc1)c1c[c]co1 + hydrogen atom ([H]) | 5.201
C-H: OC(Cc1ccncc1)c1cc[c]o1 + hydrogen atom ([H]) | 5.201
C-H: OC(Cc1[c]cncc1)c1ccco1 + hydrogen atom ([H]) | 4.927
C-C: O[CH]Cc1ccncc1 + [c]1ccco1 | 4.728
O-H: [O]C(Cc1ccncc1)c1ccco1 + hydrogen atom ([H]) | 4.663
C-H: OC(Cc1c[c]ncc1)c1ccco1 + hydrogen atom ([H]) | 4.661
C-C: [CH2]C(O)c1ccco1 + [c]1ccncc1 | 4.568
C-H: OC([CH]c1ccncc1)c1ccco1 + hydrogen atom ([H]) | 3.975
C-H: O[C](Cc1ccncc1)c1ccco1 + hydrogen atom ([H]) | 3.531
C-O: hydroxyl radical ([OH]) + [CH](Cc1ccncc1)c1ccco1 | 3.510
C-C: O[CH]c1ccco1 + [CH2]c1ccncc1 | 2.719